## Computed deprotonation enthalpies (isolated molecules, 298.15 K, ±0.02 eV)

### CC(C)CCCCCS

ion formed	atom	deprotonation enthalpy (eV)
CC(C)CCCCC[S-]	S	15.236

### CC(C)CCCCCS(C)(=O)=O

ion formed	atom	deprotonation enthalpy (eV)
CC(C)CCCC[CH-]S(C)(=O)=O	C	15.898
[CH2-]S(=O)(=O)CCCCCC(C)C	C	15.905

### CCCCCCCC(=O)O

ion formed	atom	deprotonation enthalpy (eV)
CCCCCCCC(=O)[O-]	O	14.904
CCCCCC[CH-]C(=O)O	C	15.968